Bond lengths and angles of C[C@@H]1[C@@H]2NCO[C@@H]2[C@@H](C(N)=O)C[C@H]1OC(F)(F)F, computed (gas phase, atoms numbered as in the SMILES, hydrogens last):

| bond | length (Å) |
| --- | --- |
| C1-C2 | 1.522 |
| C2-C3 | 1.524 |
| C3-N4 | 1.467 |
| N4-C5 | 1.438 |
| C5-O6 | 1.448 |
| O6-C7 | 1.432 |
| C7-C8 | 1.533 |
| C8-C9 | 1.527 |
| C9-N10 | 1.357 |
| C9=O11 | 1.216 |
| C8-C12 | 1.520 |
| C12-C13 | 1.514 |
| C13-O14 | 1.449 |
| O14-C15 | 1.334 |
| C15-F16 | 1.320 |
| C15-F17 | 1.342 |
| C15-F18 | 1.340 |
| C13-C2 | 1.521 |
| C7-C3 | 1.536 |

| angle | value (degrees) |
| --- | --- |
| C1-C2-C3 | 111.5 |
| C1-C2-C13 | 112.9 |
| C3-C2-C13 | 111.3 |
| C2-C3-N4 | 115.4 |
| C2-C3-C7 | 116.5 |
| N4-C3-C7 | 102.7 |
| C3-N4-C5 | 102.0 |
| N4-C5-O6 | 108.1 |
| C5-O6-C7 | 107.8 |
| O6-C7-C8 | 110.4 |
| O6-C7-C3 | 103.2 |
| C8-C7-C3 | 112.9 |
| C7-C8-C9 | 111.6 |
| C7-C8-C12 | 111.2 |